## Reaction enthalpies from bond strengths, calculated (gas phase, 298.15 K, bond dissociation enthalpies in kJ/mol, from a machine-learned potential, ±1.9 kJ/mol)

C=COC(F)(F)F + methane (C) → CC(F)(F)F + vinyl alcohol (C=CO); broken C-O in C=COC(F)(F)F 337.1, C-H in methane (C) 438.0; formed C-C in CC(F)(F)F 430.4, O-H in vinyl alcohol (C=CO) 357.9; ΔH 775.1 - 788.3 = -13.2 kJ/mol